Computed vibrations (gas phase, harmonic):

C=C/C=C(\C(=O)CC=C)c1ccco1, C12H12O2

Vibrational wavenumbers, cm⁻¹: 34, 54, 64, 95, 104, 123, 154, 162, 215, 250, 286, 328, 359, 390, 402, 506, 557, 603, 612, 635, 681, 705, 750, 832, 838, 876, 884, 900, 921, 923, 939, 940, 952, 974, 996, 1025, 1032, 1041, 1087, 1111, 1166, 1184, 1215, 1231, 1265, 1294, 1312, 1324, 1329, 1377, 1431, 1454, 1458, 1471, 1527, 1594, 1637, 1666, 1691, 1745, 3028, 3119, 3142, 3148, 3164, 3178, 3200, 3236, 3246, 3249, 3268, 3293
Zero-point energy: 130.1 kcal/mol
Entropy at 298.15 K (vibrations below 60 cm^-1 counted as 60): 490.9 J/(mol K)
Rotational constants (GHz): 0.736, 0.605, 0.348

NC[C@@H](c1ccccc1)C(F)(F)F, C9H10F3N

Vibrational wavenumbers, cm⁻¹: 31, 60, 80, 117, 166, 191, 248, 272, 308, 316, 370, 411, 441, 523, 529, 580, 626, 628, 706, 716, 769, 800, 853, 863, 903, 938, 972, 991, 1009, 1020, 1053, 1059, 1100, 1135, 1145, 1175, 1182, 1205, 1208, 1226, 1293, 1303, 1327, 1355, 1367, 1405, 1437, 1491, 1523, 1535, 1633, 1654, 1660, 3008, 3080, 3100, 3180, 3185, 3194, 3202, 3210, 3504, 3594
Zero-point energy: 113.2 kcal/mol
Entropy at 298.15 K (vibrations below 60 cm^-1 counted as 60): 450.0 J/(mol K)
Rotational constants (GHz): 1.230, 0.577, 0.498

O=C(O)C[C@@H](O)C(=O)C[C@@H]1CO1, C7H10O5

Vibrational wavenumbers, cm⁻¹: 40, 65, 80, 100, 111, 152, 201, 236, 284, 350, 372, 422, 492, 502, 526, 556, 626, 650, 670, 750, 783, 802, 864, 894, 940, 948, 958, 1023, 1093, 1102, 1142, 1164, 1173, 1181, 1201, 1243, 1262, 1280, 1289, 1312, 1330, 1361, 1425, 1441, 1457, 1461, 1471, 1532, 1771, 1813, 3012, 3078, 3083, 3122, 3139, 3143, 3158, 3222, 3698, 3770
Zero-point energy: 109.1 kcal/mol
Entropy at 298.15 K (vibrations below 60 cm^-1 counted as 60): 453.4 J/(mol K)
Rotational constants (GHz): 1.890, 0.549, 0.522

O=C(O)C[C@@H](O)C(=O)C[C@H]1CO1, C7H10O5

Vibrational wavenumbers, cm⁻¹: 39, 54, 74, 91, 128, 144, 177, 231, 274, 361, 378, 440, 480, 500, 530, 559, 588, 657, 675, 732, 794, 816, 851, 887, 924, 942, 980, 1028, 1070, 1099, 1141, 1166, 1168, 1176, 1199, 1233, 1257, 1277, 1295, 1329, 1342, 1368, 1424, 1432, 1444, 1463, 1472, 1540, 1766, 1814, 3016, 3076, 3078, 3124, 3138, 3139, 3148, 3222, 3761, 3769
Zero-point energy: 109.0 kcal/mol
Entropy at 298.15 K (vibrations below 60 cm^-1 counted as 60): 455.6 J/(mol K)
Rotational constants (GHz): 2.039, 0.561, 0.537

N#CCC(=O)OCCO, C5H7NO3

Vibrational wavenumbers, cm⁻¹: 30, 46, 63, 132, 178, 229, 307, 342, 364, 398, 490, 523, 592, 692, 849, 910, 954, 960, 991, 1056, 1113, 1132, 1232, 1242, 1278, 1307, 1326, 1395, 1410, 1439, 1456, 1503, 1506, 1812, 2308, 3034, 3073, 3078, 3114, 3137, 3139, 3825
Zero-point energy: 77.1 kcal/mol
Entropy at 298.15 K (vibrations below 60 cm^-1 counted as 60): 410.8 J/(mol K)
Rotational constants (GHz): 2.095, 1.181, 0.793

C1CN[C@@H]2[C@@H](C1)CO[C@H]1NCC[C@@H]21, C10H18N2O

Vibrational wavenumbers, cm⁻¹: 39, 77, 104, 185, 204, 226, 279, 346, 357, 366, 390, 427, 480, 518, 555, 620, 654, 674, 791, 803, 844, 875, 892, 894, 897, 934, 957, 974, 983, 1007, 1026, 1057, 1062, 1101, 1118, 1120, 1140, 1148, 1165, 1172, 1182, 1210, 1224, 1242, 1258, 1270, 1279, 1303, 1312, 1327, 1331, 1340, 1352, 1375, 1378, 1384, 1389, 1398, 1403, 1417, 1428, 1457, 1483, 1490, 1494, 1495, 1510, 1513, 1537, 2913, 2935, 2997, 3001, 3010, 3028, 3033, 3041, 3053, 3057, 3066, 3077, 3083, 3084, 3092, 3111, 3514, 3594
Zero-point energy: 177.2 kcal/mol
Entropy at 298.15 K (vibrations below 60 cm^-1 counted as 60): 432.2 J/(mol K)
Rotational constants (GHz): 1.670, 0.586, 0.468